**Electron affinities of radicals, calculated (isolated molecules, 298.15 K, from a machine-learned potential, ±0.5 kcal/mol)**

| radical | anion | electron affinity (kcal/mol) |
| --- | --- | --- |
| c1cc2c(cn1)OC[N]2 | c1cc2c(cn1)OC[N-]2 | 47.1 |